**Vibrations of C=C[C@H](C#CC)S/C=C\O, C8H10OS, calculated (isolated molecules, harmonic)**

Vibrational wavenumbers, cm⁻¹: 41, 50, 56, 88, 94, 125, 184, 218, 260, 287, 319, 390, 424, 496, 562, 583, 626, 637, 741, 768, 806, 818, 945, 957, 963, 1013, 1055, 1059, 1076, 1091, 1186, 1194, 1226, 1319, 1343, 1372, 1389, 1418, 1443, 1491, 1492, 1660, 1685, 2315, 3047, 3049, 3122, 3125, 3152, 3173, 3199, 3220, 3249, 3666
Zero-point energy: 99.0 kcal/mol
Entropy at 298.15 K (vibrations below 60 cm^-1 counted as 60): 460.0 J/(mol K)
Rotational constants (GHz): 1.140, 1.077, 0.697